**Electron affinities of radicals, computed (gas phase, 298.15 K, machine-learned potential, ±0.5 kcal/mol)**

| radical | anion | electron affinity (kcal/mol) |
| --- | --- | --- |
| [NH]CCC=NCC=O | [NH-]CCC=NCC=O | 29.8 |
| O=C1[C](C2CC2)CCC1Cc1ccccc1 | O=C1[C-](C2CC2)CCC1Cc1ccccc1 | 40.0 |
| COCC=Cc1cccc([NH])c1 | COCC=Cc1cccc([NH-])c1 | 42.2 |
| O=C1[C](Cc2ccccc2)CCC1C1CC1 | O=C1[C-](Cc2ccccc2)CCC1C1CC1 | 44.0 |
| NCCC=N[CH]C=O | NCCC=N[CH-]C=O | 47.7 |
| NC(=O)C1CCC([CH]C(=O)O)C1 | NC(=O)C1CCC([CH-]C(=O)O)C1 | 48.2 |
| NC(=O)[C]1CCC(CC(=O)O)C1 | NC(=O)[C-]1CCC(CC(=O)O)C1 | 48.6 |
| [CH2]S(=O)(=O)N1CCOC(SC)C1 | [CH2-]S(=O)(=O)N1CCOC(SC)C1 | 56.1 |
| [CH2]S(=O)(=O)c1cnc(Cc2cccnc2C(C)C)nn1 | [CH2-]S(=O)(=O)c1cnc(Cc2cccnc2C(C)C)nn1 | 67.2 |
| NC(=O)C(CBr)C(=O)[N]Cc1ccccc1 | NC(=O)C(CBr)C(=O)[N-]Cc1ccccc1 | 82.6 |
| [NH]C(=O)C(CBr)C(=O)NCc1ccccc1 | [NH-]C(=O)C(CBr)C(=O)NCc1ccccc1 | 86.3 |
| [NH]C(=O)C1CCC(CC(=O)O)C1 | [NH-]C(=O)C1CCC(CC(=O)O)C1 | 87.4 |
| NC(=O)C1CCC(CC([O])=O)C1 | NC(=O)C1CCC(CC(=O)[O-])C1 | 88.7 |